# Calculated effects of one substituent (isolated molecules, 298.15 K, ±0.02 eV)

## Bond dissociation enthalpy

{"substituent": "allyl", "molecule": "C=CCCC(N)(N)C#N", "product": "C=CC[CH]C(N)(N)C#N + [H]", "bond_dissociation_enthalpy_ev": 4.359}
{"substituent": "tert-butyl", "molecule": "CC(C)(C)CC(N)(N)C#N", "product": "CC(C)(C)[CH]C(N)(N)C#N + [H]", "bond_dissociation_enthalpy_ev": 4.308}
{"substituent": "H", "molecule": "CC(N)(N)C#N", "product": "[CH2]C(N)(N)C#N + [H]", "bond_dissociation_enthalpy_ev": 4.460}
{"substituent": "ethyl", "molecule": "CCCC(N)(N)C#N", "product": "CC[CH]C(N)(N)C#N + [H]", "bond_dissociation_enthalpy_ev": 4.367}
{"substituent": "dihydroxyboryl", "molecule": "N#CC(N)(N)CB(O)O", "product": "N#CC(N)(N)[CH]B(O)O + [H]", "bond_dissociation_enthalpy_ev": 4.212}

## Oxidation of the C(=O)-H group with hydrogen peroxide with OO

{"substituent": "allyl", "molecule": "C=CCC(C=O)CSC", "product": "C=CCC(CSC)C(=O)O + O", "reaction_enthalpy_ev": -3.854}
{"substituent": "2-oxopropyl", "molecule": "CSCC(C=O)CC(C)=O", "product": "CSCC(CC(C)=O)C(=O)O + O", "reaction_enthalpy_ev": -3.777}
{"substituent": "H", "molecule": "CSCCC=O", "product": "CSCCC(=O)O + O", "reaction_enthalpy_ev": -3.846}
{"substituent": "methoxycarbonyl", "molecule": "COC(=O)C(C=O)CSC", "product": "COC(=O)C(CSC)C(=O)O + O", "reaction_enthalpy_ev": -3.845}
{"substituent": "fluoro", "molecule": "CSCC(F)C=O", "product": "CSCC(F)C(=O)O + O", "reaction_enthalpy_ev": -3.765}

## Proton affinity

{"substituent": "mercapto", "molecule": "O=C(CS)SCc1cccs1", "product": "[OH+]=C(CS)SCc1cccs1", "proton_affinity_ev": 8.838}
{"substituent": "H", "molecule": "CC(=O)SCc1cccs1", "product": "CC(=[OH+])SCc1cccs1", "proton_affinity_ev": 8.877}
{"substituent": "propynyl", "molecule": "CC#CCC(=O)SCc1cccs1", "product": "CC#CCC(=[OH+])SCc1cccs1", "proton_affinity_ev": 8.983}
{"substituent": "chloromethyl", "molecule": "O=C(CCCl)SCc1cccs1", "product": "[OH+]=C(CCCl)SCc1cccs1", "proton_affinity_ev": 8.806}
{"substituent": "nitro", "molecule": "O=C(C[N+](=O)[O-])SCc1cccs1", "product": "O=[N+]([O-])CC(=[OH+])SCc1cccs1", "proton_affinity_ev": 8.545}